Conformers of CN([C@H]1CCCC[C@@H]1C=O)[C@@H]1CC[C@H](N[C@@H]2CCCCOCC2)N1, calculated (isolated molecules, atoms numbered as in the SMILES, hydrogens last, ±0.1 kcal/mol)

conformer,shape,energy above the lowest (kcal/mol)
1,C1-N2-C3-C4 -60°; C7-C8-C9-O10 106°; C1-N2-C11-C12 52°; C13-C14-N15-C16 80°; C14-N15-C16-C17 -149°; N2 on C3 equatorial; C9 on C8 equatorial,0.00
2,C1-N2-C3-C4 178°; C7-C8-C9-O10 12°; C1-N2-C11-C12 67°; C13-C14-N15-C16 102°; C14-N15-C16-C17 -71°; N2 on C3 axial; C9 on C8 axial,3.41
3,C1-N2-C3-C4 145°; C7-C8-C9-O10 -21°; C1-N2-C11-C12 40°; C13-C14-N15-C16 174°; C14-N15-C16-C17 -65°; N2 on C3 equatorial; C9 on C8 equatorial,3.81
4,C1-N2-C3-C4 141°; C7-C8-C9-O10 116°; C1-N2-C11-C12 -174°; C13-C14-N15-C16 101°; C14-N15-C16-C17 -156°; N2 on C3 equatorial; C9 on C8 equatorial; hydrogen bond N24-H···O10 2.22 Å,5.62
5,C1-N2-C3-C4 -45°; C7-C8-C9-O10 9°; C1-N2-C11-C12 55°; C13-C14-N15-C16 161°; C14-N15-C16-C17 -175°,7.36